Reaction energies, computed (gas phase, 298.15 K, ±2 to 4 kJ/mol)

reaction: type | ΔH (kJ/mol) | ΔG (kJ/mol) | log10 K
- NCCNS(=O)(=O)CC(N)=O + ClCl -> NCCNS(=O)(=O)C(Cl)C(N)=O + Cl: chlorination of a saturated carbon | -81 | -82 | 14.4
- NCCNS(=O)(=O)CC(N)=O + ClCl -> NC(=O)CS(=O)(=O)NCC(N)Cl + Cl: chlorination of a saturated carbon | -136 | -136 | 23.9
- NCCNS(=O)(=O)CC(N)=O + O -> N + NCCNS(=O)(=O)CC(=O)O: hydrolysis of the C(=O)-N bond | 24 | 21 | -3.6
- NCCNS(=O)(=O)CC(N)=O + C -> CC(N)=O + CS(=O)(=O)NCCN: exchange of groups with methane | 20 | 0 | -0.0
- CSc1ccc(C(C)=O)[nH]1 + NO -> CSc1ccc(C(C)=NO)[nH]1 + O: oxime formation | -41 | -31 | 5.4
- CSc1ccc(C(C)=O)[nH]1 + ClCl -> CSc1cc(Cl)c(C(C)=O)[nH]1 + Cl: chlorination of the aromatic ring | -111 | -107 | 18.7
- CSc1ccc(C(C)=O)[nH]1 + O[N+](=O)[O-] -> CSc1[nH]c(C(C)=O)cc1[N+](=O)[O-] + O: nitration of the aromatic ring with nitric acid | -119 | -112 | 19.5
- CSc1ccc(C(C)=O)[nH]1 + [H][H] -> CSc1ccc(C(C)O)[nH]1: hydrogenation of the C=O bond | -35 | 3 | -0.5
- C#CCC1CCC(N)C1 + ClCl -> C#CCC1CC(N)CC1Cl + Cl: chlorination of a saturated carbon | -132 | -130 | 22.7
- C#CCC1CCC(N)C1 + C -> C#C + CCC1CCC(N)C1: exchange of groups with methane | 34 | 34 | -6.0
- C#CCC1CCC(N)C1 + [H][H] -> C=CCC1CCC(N)C1: hydrogenation of the C#C bond to C=C | -165 | -128 | 22.4
- C#CCC1CCC(N)C1 + ClCl -> C#CCC1CCC(N)(Cl)C1 + Cl: chlorination of a saturated carbon | -158 | -154 | 27.0
- O=C(CCO)CC1CCC1 + C#N -> N#CC(O)(CCO)CC1CCC1: addition of hydrogen cyanide to the carbonyl group | -48 | 1 | -0.2
- O=C(CCO)CC1CCC1 + [H][H] -> OCCC(O)CC1CCC1: hydrogenation of the C=O bond | -52 | -15 | 2.6
- O=C(CCO)CC1CCC1 + CN -> CN=C(CCO)CC1CCC1 + O: imine formation with methylamine | -1 | 5 | -0.8
- O=C(CCO)CC1CCC1 + ClCl -> O=C(CCO)C(Cl)C1CCC1 + Cl: chlorination of a saturated carbon | -117 | -113 | 19.9
- N=C(Br)CC(F)(F)F + C -> CCC(F)(F)F + N=CBr: exchange of groups with methane | 12 | 3 | -0.5
- N=C(Br)CC(F)(F)F + Cl -> N=C(Cl)CC(F)(F)F + Br: exchange of bromine for chlorine | 3 | 3 | -0.6
- N=C(Br)CC(F)(F)F + [H][H] -> NC(Br)CC(F)(F)F: hydrogenation of the C=N bond | -106 | -70 | 12.2
- N=C(Br)CC(F)(F)F + C -> CCC(=N)Br + FC(F)F: exchange of groups with methane | 17 | 9 | -1.5
- C=Cc1ccc2nc(S)[nH]c2c1 + O -> CC(O)c1ccc2nc(S)[nH]c2c1: addition of water to the C=C bond | -42 | 5 | -0.9
- C=Cc1ccc2nc(S)[nH]c2c1 + O[N+](=O)[O-] -> C=Cc1ccc2nc(S)[nH]c2c1[N+](=O)[O-] + O: nitration of the aromatic ring with nitric acid | -123 | -113 | 19.9
- C=Cc1ccc2nc(S)[nH]c2c1 + Cl -> Sc1nc2ccc(CCCl)cc2[nH]1: addition of hydrogen chloride to the C=C bond | -54 | -10 | 1.7
- C=Cc1ccc2nc(S)[nH]c2c1 + ClCl -> C=Cc1ccc2nc(S)[nH]c2c1Cl + Cl: chlorination of the aromatic ring | -122 | -120 | 21.0
- Cc1cncc(C(N)=O)c1 + ClCl -> NC(=O)c1cncc(CCl)c1 + Cl: chlorination of a saturated carbon | -110 | -105 | 18.4
- Cc1cncc(C(N)=O)c1 + O -> Cc1cncc(C(=O)O)c1 + N: hydrolysis of the C(=O)-N bond | 1 | 2 | -0.3
- Cc1cncc(C(N)=O)c1 + O[N+](=O)[O-] -> Cc1cnc([N+](=O)[O-])c(C(N)=O)c1 + O: nitration of the aromatic ring with nitric acid | -107 | -101 | 17.7
- Cc1cncc(C(N)=O)c1 + C -> Cc1cncc(C)c1 + NC=O: exchange of groups with methane | 33 | 20 | -3.5
- Sc1ccc(Cc2ccccc2)o1 + ClCl -> Sc1ccc(C(Cl)c2ccccc2)o1 + Cl: chlorination of a saturated carbon | -113 | -110 | 19.4
- Sc1ccc(Cc2ccccc2)o1 + C -> Cc1ccc(S)o1 + Cc1ccccc1: exchange of groups with methane | 10 | -4 | 0.6
- Sc1ccc(Cc2ccccc2)o1 + O[N+](=O)[O-] -> O=[N+]([O-])c1ccc(Cc2ccc(S)o2)cc1 + O: nitration of the aromatic ring with nitric acid | -126 | -119 | 20.9
- Sc1ccc(Cc2ccccc2)o1 + O[N+](=O)[O-] -> O=[N+]([O-])c1cc(Cc2ccccc2)oc1S + O: nitration of the aromatic ring with nitric acid | -120 | -110 | 19.3
- O=C(O)COCS + ClCl -> O=C(O)C(Cl)OCS + Cl: chlorination of a saturated carbon | -113 | -111 | 19.4
- O=C(O)COCS + CO -> COC(=O)COCS + O: esterification with methanol | -21 | -16 | 2.8
- O=C(O)COCS + C -> CCOCS + O=CO: exchange of groups with methane | 26 | 17 | -3.0
- O=C(O)COCS + C -> CC(=O)O + COCS: exchange of groups with methane | 8 | -3 | 0.5
- CNC(=O)NC + O -> CN + CNC(=O)O: hydrolysis of the C(=O)-N bond | 14 | 6 | -1.1
- CNC(=O)NC + ClCl -> CNC(=O)NCCl + Cl: chlorination of a saturated carbon | -130 | -128 | 22.3
- OCC1CC(C2CC2)CO1 -> C=C1CC(C2CC2)CO1 + O: loss of water | 21 | -27 | 4.7
- OCC1CC(C2CC2)CO1 + ClCl -> OCC1OCC(C2CC2)C1Cl + Cl: chlorination of a saturated carbon | -121 | -119 | 20.8
- OCC1CC(C2CC2)CO1 + [H][H] -> CC(C)C1COC(CO)C1: opening of the three-membered ring with hydrogen | -157 | -123 | 21.5
- OCC1CC(C2CC2)CO1 -> O=CC1CC(C2CC2)CO1 + [H][H]: loss of hydrogen from the alcohol | 85 | 46 | -8.1
- CC(=O)NC1CCCC(Cc2ccccc2)N1 + O[N+](=O)[O-] -> CC(=O)NC1CCCC(Cc2ccccc2[N+](=O)[O-])N1 + O: nitration of the aromatic ring with nitric acid | -121 | -111 | 19.4
- CC(=O)NC1CCCC(Cc2ccccc2)N1 + ClCl -> CC(=O)NC1CCCC(Cl)(Cc2ccccc2)N1 + Cl: chlorination of a saturated carbon | -149 | -146 | 25.6
- CC(=O)NC1CCCC(Cc2ccccc2)N1 + C -> CC(=O)NC1CCCC(C)N1 + Cc1ccccc1: exchange of groups with methane | 19 | 3 | -0.6
- CC(=O)NC1CCCC(Cc2ccccc2)N1 + ClCl -> CC(=O)NC1CCCC(Cc2ccc(Cl)cc2)N1 + Cl: chlorination of the aromatic ring | -121 | -119 | 20.9